**Bond dissociation enthalpy by substituent (calculated, isolated molecules, 298.15 K, ±2 kJ/mol)**

| substituent | molecule | product | bond dissociation enthalpy (kJ/mol) |
| --- | --- | --- | --- |
| mercapto | O=C(NCCO)OCS | [O]C(=O)NCCO + [CH2]S | 349.6 |
| methoxycarbonyl | COC(=O)COC(=O)NCCO | [CH2]C(=O)OC + [O]C(=O)NCCO | 356.2 |
| formyl | O=CCOC(=O)NCCO | [CH2]C=O + [O]C(=O)NCCO | 337.0 |
| aminomethyl | NCCOC(=O)NCCO | [CH2]CN + [O]C(=O)NCCO | 385.6 |
| hydroxymethyl | O=C(NCCO)OCCO | [O]C(=O)NCCO + [CH2]CO | 379.4 |
| H | COC(=O)NCCO | [CH3] + [O]C(=O)NCCO | 367.6 |
| fluoro | O=C(NCCO)OCF | [O]C(=O)NCCO + [CH2]F | 396.3 |
| acetamido | CC(=O)NCOC(=O)NCCO | [CH2]NC(C)=O + [O]C(=O)NCCO | 366.3 |
| methylthio | CSCOC(=O)NCCO | [CH2]SC + [O]C(=O)NCCO | 337.3 |
| tert-butyl | CC(C)(C)COC(=O)NCCO | [CH2]C(C)(C)C + [O]C(=O)NCCO | 381.2 |
| amino | NCOC(=O)NCCO | [CH2]N + [O]C(=O)NCCO | 366.4 |
| ethynyl | C#CCOC(=O)NCCO | C#C[CH2] + [O]C(=O)NCCO | 312.7 |
| acetyl | CC(=O)COC(=O)NCCO | [CH2]C(C)=O + [O]C(=O)NCCO | 345.3 |
| methoxy | COCOC(=O)NCCO | [CH2]OC + [O]C(=O)NCCO | 374.5 |
| cyclopropyl | O=C(NCCO)OCC1CC1 | [O]C(=O)NCCO + [CH2]C1CC1 | 365.1 |
| methylsulfonyl | CS(=O)(=O)COC(=O)NCCO | [CH2]S(C)(=O)=O + [O]C(=O)NCCO | 376.8 |
| methyl | CCOC(=O)NCCO | [CH2]C + [O]C(=O)NCCO | 376.2 |
| hydroxy | O=C(NCCO)OCO | [O]C(=O)NCCO + [CH2]O | 392.4 |
| trifluoromethyl | O=C(NCCO)OCC(F)(F)F | [O]C(=O)NCCO + [CH2]C(F)(F)F | 369.4 |
| dimethylamino | CN(C)COC(=O)NCCO | [CH2]N(C)C + [O]C(=O)NCCO | 361.3 |
| ethyl | CCCOC(=O)NCCO | [CH2]CC + [O]C(=O)NCCO | 377.3 |
| bromo | O=C(NCCO)OCBr | [O]C(=O)NCCO + [CH2]Br | 364.9 |
| cyano | N#CCOC(=O)NCCO | [CH2]C#N + [O]C(=O)NCCO | 322.9 |
| vinyl | C=CCOC(=O)NCCO | [CH2]C=C + [O]C(=O)NCCO | 309.9 |
| nitro | O=C(NCCO)OC[N+](=O)[O-] | [O]C(=O)NCCO + [CH2][N+](=O)[O-] | 372.6 |
| carbamoyl | NC(=O)COC(=O)NCCO | [CH2]C(N)=O + [O]C(=O)NCCO | 355.4 |
| isopropyl | CC(C)COC(=O)NCCO | [CH2]C(C)C + [O]C(=O)NCCO | 379.1 |
| acetoxy | CC(=O)OCOC(=O)NCCO | [CH2]OC(C)=O + [O]C(=O)NCCO | 380.4 |
| chloro | O=C(NCCO)OCCl | [O]C(=O)NCCO + [CH2]Cl | 354.2 |
| carboxy | O=C(O)COC(=O)NCCO | [CH2]C(=O)O + [O]C(=O)NCCO | 353.6 |
| phenyl | O=C(NCCO)OCc1ccccc1 | [O]C(=O)NCCO + [CH2]c1ccccc1 | 322.5 |
| benzyl | O=C(NCCO)OCCc1ccccc1 | [O]C(=O)NCCO + [CH2]Cc1ccccc1 | 385.8 |